**Computed heats of reaction (gas phase, 298.15 K, ±0.03 eV)**

reaction: heat of reaction (eV); ΔG (eV); log10 K
C#CCCCCCNC(C)=O + chlorine (ClCl) ⇌ C#CCC(Cl)CCCNC(C)=O + hydrogen chloride (Cl): -1.379; -1.331; 22.5
C#CCCCCCNC(C)=O + hydrogen ([H][H]) ⇌ C=CCCCCCNC(C)=O: -1.704; -1.314; 22.2
C#CCCCCCNC(C)=O + water (O) ⇌ C#CCCCCCN + acetic acid (CC(=O)O): 0.280; 0.191; -3.2
C#CCCCCCNC(C)=O + methane (C) ⇌ acetylene (C#C) + CCCCCCNC(C)=O: 0.316; 0.311; -5.3
C#CCCCCCSC + chlorine (ClCl) ⇌ C#CCCCC(Cl)CSC + hydrogen chloride (Cl): -1.417; -1.380; 23.3
C#CCCCCCSC + methane (C) ⇌ acetylene (C#C) + CCCCCCSC: 0.326; 0.289; -4.9
C#CCCCCCSC + hydrogen ([H][H]) ⇌ C=CCCCCCSC: -1.713; -1.374; 23.2
C#CCCCCCSC + chlorine (ClCl) ⇌ C#CCCCCCSCCl + hydrogen chloride (Cl): -1.193; -1.165; 19.7
C#CCCCCC[N+](=O)[O-] + methane (C) ⇌ acetylene (C#C) + CCCCCC[N+](=O)[O-]: 0.308; 0.278; -4.7
C#CCCCCC[N+](=O)[O-] + hydrogen ([H][H]) ⇌ C=CCCCCC[N+](=O)[O-]: -1.730; -1.364; 23.1
C#CCCCCC[N+](=O)[O-] + chlorine (ClCl) ⇌ C#CC(Cl)CCCC[N+](=O)[O-] + hydrogen chloride (Cl): -1.162; -1.147; 19.4
C#CCCCCC[N+](=O)[O-] + 3 hydrogen ([H][H]) ⇌ C#CCCCCCN + 2 water (O): -4.415; -4.304; 72.8
C(CCC1CC1)CCC1CC1 + hydrogen ([H][H]) ⇌ CC(C)CCCCCC1CC1: -1.635; -1.295; 21.9
C(CCC1CC1)CCC1CC1 + chlorine (ClCl) ⇌ ClC1CC1CCCCCC1CC1 + hydrogen chloride (Cl): -1.246; -1.213; 20.5
C(CCC1CC1)CCC1CC1 + methane (C) ⇌ 2 CCCC1CC1: 0.102; -0.005; 0.1
C(CCC1CC1)CCC1CC1 + hydrogen ([H][H]) ⇌ CCCCCCCCC1CC1: -1.552; -1.223; 20.7
C=CCCCCCC(C)(C)C + hydrogen ([H][H]) ⇌ CCCCCCCC(C)(C)C: -1.281; -0.899; 15.2
C=CCCCCCC(C)(C)C + hydrogen chloride (Cl) ⇌ CC(C)(C)CCCCCCCCl: -0.606; -0.114; 1.9
C=CCCCCCC(C)(C)C + water (O) ⇌ CC(O)CCCCCC(C)(C)C: -0.506; 0.002; -0.0
C=CCCCCCC(C)(C)C + hydrogen bromide (Br) ⇌ CC(C)(C)CCCCCCCBr: -0.740; -0.257; 4.3
C=CCCCCCC(N)=O + bromine (BrBr) ⇌ NC(=O)CCCCCC(Br)CBr: -1.315; -0.815; 13.8
C=CCCCCCC(N)=O + hydrogen chloride (Cl) ⇌ NC(=O)CCCCCCCCl: -0.619; -0.170; 2.9
C=CCCCCCC(N)=O + methane (C) ⇌ C=CCCCC + CCC(N)=O: 0.134; -0.013; 0.2
C=CCCCCCC(N)=O + hydrogen bromide (Br) ⇌ NC(=O)CCCCCCCBr: -0.750; -0.228; 3.9
C=CCCCCCC1CC1 + hydrogen ([H][H]) ⇌ C=CCCCCCCCC: -1.537; -1.203; 20.3
C=CCCCCCC1CC1 + 1,3-butadiene (C=CC=C) ⇌ C1=CCC(CCCCCC2CC2)CC1: -1.694; -1.018; 17.2
C=CCCCCCC1CC1 + hydrogen bromide (Br) ⇌ BrCCCCCCCC1CC1: -0.739; -0.258; 4.4
C=CCCCCCC1CC1 + chlorine (ClCl) ⇌ C=CCCC(Cl)CCC1CC1 + hydrogen chloride (Cl): -1.409; -1.334; 22.5
C=CCCCCCCC + 1,3-butadiene (C=CC=C) ⇌ CCCCCCCC1CC=CCC1: -1.694; -1.021; 17.3
C=CCCCCCCC + hydrogen chloride (Cl) ⇌ CCCCCCCCCCl: -0.641; -0.178; 3.0
C=CCCCCCCC + chlorine (ClCl) ⇌ C=CCCCCC(Cl)CC + hydrogen chloride (Cl): -1.428; -1.380; 23.3
C=CCCCCCCC + hydrogen bromide (Br) ⇌ CCCCCCCC(C)Br: -0.895; -0.414; 7.0
C=CCCCCCOC + hydrogen chloride (Cl) ⇌ COCCCCCC(C)Cl: -0.770; -0.264; 4.5
C=CCCCCCOC + chlorine (ClCl) ⇌ C=CCC(Cl)CCCOC + hydrogen chloride (Cl): -1.406; -1.346; 22.8
C=CCCCCCOC + hydrogen bromide (Br) ⇌ COCCCCCC(C)Br: -0.832; -0.341; 5.8
C=CCCCCCOC + chlorine (ClCl) ⇌ C=CCCCC(Cl)COC + hydrogen chloride (Cl): -1.310; -1.284; 21.7
C=CCCCCCS(C)(=O)=O + chlorine (ClCl) ⇌ C=CCCCCC(Cl)S(C)(=O)=O + hydrogen chloride (Cl): -1.163; -1.111; 18.8
C=CCCCCCS(C)(=O)=O + hydrogen ([H][H]) ⇌ CCCCCCCS(C)(=O)=O: -1.311; -0.935; 15.8
C=CCCCCCS(C)(=O)=O + 1,3-butadiene (C=CC=C) ⇌ CS(=O)(=O)CCCCCC1CC=CCC1: -1.688; -1.004; 17.0
C=CCCCCCS(C)(=O)=O + bromine (BrBr) ⇌ CS(=O)(=O)CCCCCC(Br)CBr: -1.278; -0.716; 12.1
CC(=O)CCCCCBr + hydrogen chloride (Cl) ⇌ CC(=O)CCCCCCl + hydrogen bromide (Br): 0.095; 0.089; -1.5
CC(=O)CCCCCBr ⇌ C=CCCCC(C)=O + hydrogen bromide (Br): 0.731; 0.275; -4.6
CC(=O)CCCCCBr + hydroxylamine (NO) ⇌ CC(CCCCCBr)=NO + water (O): -0.454; -0.364; 6.1
CC(=O)CCCCCBr + hydrogen cyanide (C#N) ⇌ CC(O)(C#N)CCCCCBr: -0.435; 0.079; -1.3
CC(=O)CCCCCC(N)=O + chlorine (ClCl) ⇌ CC(=O)CC(Cl)CCCC(N)=O + hydrogen chloride (Cl): -1.274; -1.280; 21.6
CC(=O)CCCCCC(N)=O + water (O) ⇌ CC(O)(O)CCCCCC(N)=O: -0.095; 0.430; -7.3
CC(=O)CCCCCC(N)=O + hydrogen cyanide (C#N) ⇌ CC(O)(C#N)CCCCCC(N)=O: -0.385; 0.106; -1.8
CC(=O)CCCCCC(N)=O + methane (C) ⇌ CCCCCCC(C)=O + formamide (NC=O): 0.495; 0.326; -5.5